Isomers, calculated (isolated molecules, 298.15 K)

**C9H9NO3S (±0.6 kcal/mol)**

isomer                               ΔH relative to the lowest isomer listed (kcal/mol)
O=C[C@@H](CS)c1ccc([N+](=O)[O-])cc1  56.4
CS(=O)(=O)OCc1ccc(C#N)cc1            0.0
O=CCSCc1ccc([N+](=O)[O-])cc1         56.3

**C9H11N5O2 (±0.3 kcal/mol)**

isomer                               ΔH relative to the lowest isomer listed (kcal/mol)
CO[C@@H]1Nc2c(nnc(C#N)c2NO)[C@H]1C   0.0
CO[C@@H]1Nc2c(nnc(C#N)c2NO)[C@@H]1C  1.3

**C14H18N2O2 (±0.8 kcal/mol)**

isomer                                          ΔH relative to the lowest isomer listed (kcal/mol)
C=C[C@@H](CN)C[C@H](C=C)c1ccc([N+](=O)[O-])cc1  69.0
CN(C)[C@@H]1CCC=C[C@H]1c1ccc([N+](=O)[O-])cc1   59.2
C=C[C@@H](NC(C)=O)OC/C=C/c1ccc(N)cc1            0.3
C=C[C@@H](OC/C=C\NC(C)=O)c1ccc(N)cc1            0.0

**C14H13N5O3S (±0.3 kcal/mol)**

isomer                                       ΔH relative to the lowest isomer listed (kcal/mol)
CS(=O)(=O)c1c(CO)cccc1/N=C/c1cnc2[nH]nnc2c1  0.0
CS(=O)(=O)c1c(CO)cccc1/N=C\c1cnc2[nH]nnc2c1  2.8

**C12H14O2 (±0.2 kcal/mol)**

isomer                  ΔH relative to the lowest isomer listed (kcal/mol)
C=C(CO)CO/C=C\c1ccccc1  0.0
C=C(CO)CO/C=C/c1ccccc1  0.6

**C12H22N6 (±0.3 kcal/mol)**

isomer                                ΔH relative to the lowest isomer listed (kcal/mol)
CC(C)NN[C@@H]1CCC[C@H](NN)c2nccnc21   0.3
CC(C)NN[C@@H]1CCC[C@@H](NN)c2nccnc21  0.0

**C8H18Si (±0.19 kcal/mol)**

isomer                       ΔH relative to the lowest isomer listed (kcal/mol)
CC[C@H]1CC[C@@H]([SiH3])CC1  1.5
CC[C@H]1CC[C@H]([SiH3])CC1   0.0

**C10H10BFO2 (±0.2 kcal/mol)**

isomer                     ΔH relative to the lowest isomer listed (kcal/mol)
OB(O)/C=C/C=C/c1ccc(F)cc1  0.0
OB(O)/C=C\C=C\c1ccc(F)cc1  1.0
OB(O)/C=C/C=C\c1ccc(F)cc1  2.5
OB(O)/C=C\C=C/c1ccc(F)cc1  4.2